Calculated conformers (isolated molecules, atoms numbered as in the SMILES, hydrogens last, ±0.1 kcal/mol)

**N#C[C@H]1CCC[C@@H]2CCC[C@H]21**

{"conformer": "1", "shape": "C2 on C3 axial; C8 on C7 equatorial; C10 on C11 equatorial", "delta_e_kcal_per_mol": 0.00}
{"conformer": "2", "shape": "differs in other angles", "delta_e_kcal_per_mol": 6.61}

**N#C[C@H]1CCC[C@H]2CCN(C(=O)N(C=O)CB(O)O)[C@H]21**

{"conformer": "1", "shape": "C9-N10-C11-O12 152°; N10-C11-N13-C14 -49°; C11-N13-C14-O15 -172°; C11-N13-C16-B17 -51°; N13-C16-B17-O18 155°; C2 on C3 axial; C8 on C7 axial; N10 on C20 equatorial", "delta_e_kcal_per_mol": 0.00}
{"conformer": "2", "shape": "C9-N10-C11-O12 163°; N10-C11-N13-C14 -57°; C11-N13-C14-O15 8°; C11-N13-C16-B17 -53°; N13-C16-B17-O18 -29°; C2 on C3 axial; C8 on C7 axial; N10 on C20 equatorial; hydrogen bond O18-H···N1 2.19 Å", "delta_e_kcal_per_mol": 1.30}
{"conformer": "3", "shape": "C9-N10-C11-O12 4°; N10-C11-N13-C14 -146°; C11-N13-C14-O15 -175°; C11-N13-C16-B17 -125°; N13-C16-B17-O18 -45°; hydrogen bond O18-H···O15 1.84 Å", "delta_e_kcal_per_mol": 6.53}
{"conformer": "4", "shape": "C9-N10-C11-O12 -156°; N10-C11-N13-C14 -137°; C11-N13-C14-O15 14°; C11-N13-C16-B17 16°; N13-C16-B17-O18 -128°; C2 on C3 axial; C8 on C7 axial; N10 on C20 equatorial; hydrogen bond O18-H···N1 2.23 Å", "delta_e_kcal_per_mol": 7.47}
{"conformer": "5", "shape": "C9-N10-C11-O12 8°; N10-C11-N13-C14 48°; C11-N13-C14-O15 172°; C11-N13-C16-B17 -100°; N13-C16-B17-O18 16°", "delta_e_kcal_per_mol": 10.15}

**N#C[C@H]1CCC[C@H]2CCN(C(=O)N(C=O)CB(O)O)[C@@H]21**

{"conformer": "1", "shape": "C9-N10-C11-O12 -140°; N10-C11-N13-C14 40°; C11-N13-C14-O15 171°; C11-N13-C16-B17 -84°; N13-C16-B17-O18 -127°; C2 on C3 equatorial; C8 on C7 equatorial; N10 on C20 equatorial; hydrogen bond O19-H···O12 1.93 Å", "delta_e_kcal_per_mol": 0.00}
{"conformer": "2", "shape": "C9-N10-C11-O12 -133°; N10-C11-N13-C14 -158°; C11-N13-C14-O15 -180°; C11-N13-C16-B17 -117°; N13-C16-B17-O18 137°; C2 on C3 equatorial; C8 on C7 equatorial; N10 on C20 equatorial; hydrogen bond O19-H···O15 1.91 Å", "delta_e_kcal_per_mol": 1.31}
{"conformer": "3", "shape": "C9-N10-C11-O12 -18°; N10-C11-N13-C14 -61°; C11-N13-C14-O15 10°; C11-N13-C16-B17 -56°; N13-C16-B17-O18 -104°; hydrogen bond O19-H···O12 2.06 Å", "delta_e_kcal_per_mol": 2.00}
{"conformer": "4", "shape": "C9-N10-C11-O12 140°; N10-C11-N13-C14 -33°; C11-N13-C14-O15 -179°; C11-N13-C16-B17 -131°; N13-C16-B17-O18 -149°", "delta_e_kcal_per_mol": 4.97}
{"conformer": "5", "shape": "C9-N10-C11-O12 -12°; N10-C11-N13-C14 -47°; C11-N13-C14-O15 -160°; C11-N13-C16-B17 -41°; N13-C16-B17-O18 149°", "delta_e_kcal_per_mol": 6.10}

**N#C[C@H]1CCC[C@@H]2CCN(C(=O)N(C=O)CB(O)O)[C@H]21**

{"conformer": "1", "shape": "C9-N10-C11-O12 -151°; N10-C11-N13-C14 44°; C11-N13-C14-O15 174°; C11-N13-C16-B17 -77°; N13-C16-B17-O18 -141°; hydrogen bond O19-H···O12 1.83 Å", "delta_e_kcal_per_mol": 0.00}
{"conformer": "2", "shape": "C9-N10-C11-O12 -155°; N10-C11-N13-C14 45°; C11-N13-C14-O15 -7°; C11-N13-C16-B17 -80°; N13-C16-B17-O18 -133°; C2 on C3 axial; C8 on C7 equatorial; N10 on C20 equatorial; hydrogen bond O19-H···O12 1.81 Å", "delta_e_kcal_per_mol": 0.45}
{"conformer": "3", "shape": "C9-N10-C11-O12 6°; N10-C11-N13-C14 48°; C11-N13-C14-O15 177°; C11-N13-C16-B17 -77°; N13-C16-B17-O18 39°; hydrogen bond O18-H···O12 1.81 Å", "delta_e_kcal_per_mol": 1.61}
{"conformer": "4", "shape": "C9-N10-C11-O12 -150°; N10-C11-N13-C14 44°; C11-N13-C14-O15 171°; C11-N13-C16-B17 -83°; N13-C16-B17-O18 55°; hydrogen bond O18-H···O12 1.89 Å", "delta_e_kcal_per_mol": 2.14}
{"conformer": "5", "shape": "C9-N10-C11-O12 -148°; N10-C11-N13-C14 39°; C11-N13-C14-O15 172°; C11-N13-C16-B17 -61°; N13-C16-B17-O18 -35°", "delta_e_kcal_per_mol": 5.26}

**N#C[C@H]1CCC[C@H]2CCS[C@@H](Cl)[C@H]21**

{"conformer": "1", "shape": "C2 on C3 equatorial; C8 on C7 equatorial; C11 on C13 axial; C6 on C7 axial; Cl12 on C11 axial; C3 on C13 equatorial", "delta_e_kcal_per_mol": 0.00}
{"conformer": "2", "shape": "C2 on C3 axial; C8 on C7 axial; C11 on C13 equatorial; C6 on C7 equatorial; Cl12 on C11 equatorial; C3 on C13 axial", "delta_e_kcal_per_mol": 0.69}
{"conformer": "3", "shape": "differs in other angles", "delta_e_kcal_per_mol": 2.73}
{"conformer": "4", "shape": "differs in other angles", "delta_e_kcal_per_mol": 5.16}
{"conformer": "5", "shape": "differs in other angles", "delta_e_kcal_per_mol": 5.54}

**N#C[C@H]1CCC[C@@H]2CCS[C@H](Cl)[C@H]21**

{"conformer": "1", "shape": "differs in other angles", "delta_e_kcal_per_mol": 0.00}
{"conformer": "2", "shape": "differs in other angles", "delta_e_kcal_per_mol": 4.79}